# Computed electron affinities of radicals (gas phase, 298.15 K, from a machine-learned potential, ±0.5 kcal/mol)

radical: anion, electron affinity (kcal/mol)
FC(F)(F)c1ncccc1[S]: FC(F)(F)c1ncccc1[S-], 69.0